**Isomers, computed (isolated molecules, 298.15 K)**

**C5H10ClO2P (±1.7 kJ/mol)**

| isomer | ΔH relative to the lowest isomer listed (kJ/mol) |
| --- | --- |
| CP(C)CC(=O)[C@H](O)Cl | 64 |
| CP(C)C[C@H](Cl)C(=O)O | 16 |
| CP(C)[C@H](Cl)CC(=O)O | 0 |

**C9H14O4 (±1 kJ/mol)**

| isomer | ΔH relative to the lowest isomer listed (kJ/mol) |
| --- | --- |
| COC(=O)[C@H]1CCC(=O)[C@@H](CO)C1 | 1 |
| COC(=O)[C@H]1CCC(=O)[C@H](CO)C1 | 0 |

**C9H7BrN2O2 (±1 kJ/mol)**

| isomer | ΔH relative to the lowest isomer listed (kJ/mol) |
| --- | --- |
| O=[N+]([O-])c1ccc(/N=C\C=C/Br)cc1 | 11 |
| O=[N+]([O-])c1ccc(/N=C\C=C\Br)cc1 | 9 |
| O=[N+]([O-])c1ccc(/N=C/C=C\Br)cc1 | 0 |

**C13H11F3O (±1.1 kJ/mol)**

| isomer | ΔH relative to the lowest isomer listed (kJ/mol) |
| --- | --- |
| O/C=C/C=C\C=C/c1ccc(C(F)(F)F)cc1 | 16 |
| O/C=C/C=C/C=C\c1ccc(C(F)(F)F)cc1 | 10 |
| O/C=C/C=C\C=C\c1ccc(C(F)(F)F)cc1 | 6 |
| O/C=C/C=C/C=C/c1ccc(C(F)(F)F)cc1 | 0 |

**C12H18ClN3 (±1.1 kJ/mol)**

| isomer | ΔH relative to the lowest isomer listed (kJ/mol) |
| --- | --- |
| CC(C)[C@]1(Cl)CCC[C@@H]1Cc1cncnn1 | 6 |
| CC(C)[C@]1(Cl)CCC[C@H]1Cc1cncnn1 | 0 |

**C7H11NO4 (±0.9 kJ/mol)**

| isomer | ΔH relative to the lowest isomer listed (kJ/mol) |
| --- | --- |
| COC(=O)CC(=O)/C=C(/O)CN | 17 |
| COC(=O)CC(=O)/C=C(\O)CN | 0 |

**C11H14O3 (±1 kJ/mol)**

| isomer | ΔH relative to the lowest isomer listed (kJ/mol) |
| --- | --- |
| C=C(CCO)CO/C=C/c1ccco1 | 2 |
| C=C(CCO)CO/C=C\c1ccco1 | 0 |

**C11H10ClN (±2 kJ/mol)**

| isomer | ΔH relative to the lowest isomer listed (kJ/mol) |
| --- | --- |
| C#CC[N@]1C[C@H]1c1ccc(Cl)cc1 | 199 |
| C#CC[C@H]1N[C@@H]1c1ccc(Cl)cc1 | 166 |
| C#CCCC(=N)c1ccc(Cl)cc1 | 98 |
| N#CC[C@H]1C[C@H]1c1ccc(Cl)cc1 | 0 |